**Proton affinities, calculated (isolated molecules, 298.15 K, ±0.6 kcal/mol)**

CC(=O)OCNc1cccc(F)c1

ion formed                 atom  proton affinity (kcal/mol)
CC(=O)OC[NH2+]c1cccc(F)c1  N     212.1
CC(=[OH+])OCNc1cccc(F)c1   O     201.9

CC(=O)OCNc1cccc(OC(C)=O)c1

ion formed                       atom  proton affinity (kcal/mol)
CC(=O)OC[NH2+]c1cccc(OC(C)=O)c1  N     217.8
CC(=O)Oc1cccc(NCOC(C)=[OH+])c1   O     214.7
CC(=O)OCNc1cccc(OC(C)=[OH+])c1   O     213.3

CC(=O)Oc1cccc(NCBr)c1

ion formed                  atom  proton affinity (kcal/mol)
CC(=O)Oc1cccc([NH2+]CBr)c1  N     208.5
CC(=[OH+])Oc1cccc(NCBr)c1   O     204.7
CC(=O)[OH+]c1cccc(NCBr)c1   O     183.3

CC(=O)Oc1cccc(NCC#N)c1

ion formed                   atom  proton affinity (kcal/mol)
CC(=[OH+])Oc1cccc(NCC#N)c1   O     206.5
CC(=O)Oc1cccc([NH2+]CC#N)c1  N     206.2
CC(=O)[OH+]c1cccc(NCC#N)c1   O     183.0

CC(=O)Oc1cccc(NCC(=O)O)c1

ion formed                      atom  proton affinity (kcal/mol)
CC(=O)Oc1cccc([NH2+]CC(=O)O)c1  N     217.2
CC(=[OH+])Oc1cccc(NCC(=O)O)c1   O     205.2
CC(=O)Oc1cccc(NCC(O)=[OH+])c1   O     202.4
CC(=O)Oc1cccc(NCC(=O)[OH2+])c1  O     189.5
CC(=O)[OH+]c1cccc(NCC(=O)O)c1   O     187.2

CC(=O)Oc1cccc(NCC(C)(C)C)c1

ion formed                        atom  proton affinity (kcal/mol)
CC(=O)Oc1cccc([NH2+]CC(C)(C)C)c1  N     224.9
CC(=[OH+])Oc1cccc(NCC(C)(C)C)c1   O     208.0
CC(=O)[OH+]c1cccc(NCC(C)(C)C)c1   O     188.5